Computed dissociation curves (isolated molecules, molecules kept rigid in the shapes that they have in contact, zero with the same shapes far apart, ±0.004 eV)

NC[C@@H](Cl)C[SiH3] and hydrogen bromide (Br), Cl···Br

distance (Å): energy (eV)
3.45: -0.075
3.65: -0.142
3.85: -0.157
4.05: -0.148
4.25: -0.130
4.55: -0.100
4.85: -0.075
5.35: -0.046
5.85: -0.029
6.85: -0.012
7.85: -0.006
9.85: -0.002

C#CCC=C and methylamine (CN), C···N

2.94: -0.090
3.14: -0.161
3.34: -0.178
3.54: -0.169
3.74: -0.149
4.04: -0.116
4.34: -0.088
4.84: -0.053
5.34: -0.033
6.34: -0.013
7.34: -0.006
9.34: -0.002

N[C@@H]1C=CC1 and bromomethane (CBr), N···Br

3.19: -0.096
3.39: -0.164
3.59: -0.180
3.79: -0.171
3.99: -0.151
4.29: -0.117
4.59: -0.088
5.09: -0.054
5.59: -0.033
6.59: -0.014
7.59: -0.007
9.59: -0.003

ethanol (CCO) and methane (C), H···C

2.21: -0.018
2.41: -0.056
2.61: -0.064
2.81: -0.059
3.01: -0.051
3.31: -0.037
3.61: -0.026
4.11: -0.014
4.61: -0.008
5.61: -0.003
6.61: -0.002
8.61: 0.000